**Heats of reaction (computed, isolated molecules, 298.15 K, ±3 kJ/mol)**

reaction	type	ΔH (kJ/mol)	ΔG (kJ/mol)
O=C(C=CCS)CBr + CO (methanol) = COC(O)(C=CCS)CBr	addition of methanol to the carbonyl group	-38	15
O=C(C=CCS)CBr + O (water) = O=C(CBr)C(O)CCS	addition of water to the C=C bond	-42	8
O=C(C=CCS)CBr + C=CC=C (1,3-butadiene) = O=C(CBr)C1CC=CCC1CS	Diels-Alder reaction with 1,3-butadiene	-160	-97
O=C(C=CCS)CBr + NO (hydroxylamine) = ON=C(C=CCS)CBr + O (water)	oxime formation	-55	-47
O=C(C=CCS)CBr + C (methane) = C=CC(=O)CBr + CCS	exchange of groups with methane	23	13
O=C(C=CCS)CBr + [H][H] (hydrogen) = OC(C=CCS)CBr	hydrogenation of the C=O bond	-65	-28
O=C(C=CCS)CBr + C (methane) = CBr (bromomethane) + CC(=O)C=CCS	exchange of groups with methane	2	-5
O=C(C=CCS)CBr + Cl (hydrogen chloride) = O=C(CBr)CC(Cl)CS	addition of hydrogen chloride to the C=C bond	-61	-13
CC(=O)NC(O)(O)Cc1ccc(N)cc1 + O[N+](=O)[O-] (nitric acid) = CC(=O)NC(O)(O)Cc1ccc(N)cc1[N+](=O)[O-] + O (water)	nitration of the aromatic ring with nitric acid	-128	-119
CC(=O)NC(O)(O)Cc1ccc(N)cc1 + O[N+](=O)[O-] (nitric acid) = CC(=O)NC(O)(O)Cc1ccc(N)c([N+](=O)[O-])c1 + O (water)	nitration of the aromatic ring with nitric acid	-139	-128
CC(=O)NC(O)(O)Cc1ccc(N)cc1 + C (methane) = CC (ethane) + Nc1ccc(CC(O)(O)NC=O)cc1	exchange of groups with methane	41	40
CC(=O)NC(O)(O)Cc1ccc(N)cc1 + ClCl (chlorine) = Nc1ccc(CC(O)(O)NC(=O)CCl)cc1 + Cl (hydrogen chloride)	chlorination of a saturated carbon	-109	-104
CC(=O)NC(O)(O)Cc1ccc(N)cc1 + ClCl (chlorine) = CC(=O)NC(O)(O)C(Cl)c1ccc(N)cc1 + Cl (hydrogen chloride)	chlorination of a saturated carbon	-112	-109
CC(=O)NC(O)(O)Cc1ccc(N)cc1 + ClCl (chlorine) = CC(=O)NC(O)(O)Cc1ccc(N)c(Cl)c1 + Cl (hydrogen chloride)	chlorination of the aromatic ring	-127	-124
CC(=O)NC(O)(O)Cc1ccc(N)cc1 + O (water) = CC(=O)O (acetic acid) + Nc1ccc(CC(N)(O)O)cc1	hydrolysis of the C(=O)-N bond	21	12
CC(=O)NC(O)(O)Cc1ccc(N)cc1 + ClCl (chlorine) = CC(=O)NC(O)(O)Cc1ccc(N)cc1Cl + Cl (hydrogen chloride)	chlorination of the aromatic ring	-127	-122